**Tautomers (calculated, gas phase, 298.15 K, ±0.5 kcal/mol)**

tautomer A	tautomer B	ΔH (A to B) (kcal/mol)	ΔG (A to B) (kcal/mol)
FC(F)(F)c1ccc(Br)c(S)c1	FC(F)(F)C1=CC(=S)C(Br)C=C1	25.7	26.0
N#Cc1cc(N)ccc1C(N)=O	N#CC1=CC(=N)C=CC1C(N)=O	28.5	28.0
N#Cc1cc(N)ccc1C(N)=O	N#CC1=CC(=N)C=CC1C(=N)O	41.6	41.6
N#Cc1cc(N)ccc1C(N)=O	N#CC1=CC(=N)C=CC1=C(N)O	34.1	34.4
N#Cc1cc(N)ccc1C(N)=O	N#Cc1cc(N)ccc1C(=N)O	12.5	12.9
N#Cc1ccc([N+](=O)[O-])cc1S	N#CC1C=CC([N+](=O)[O-])=CC1=S	33.9	33.8